Enthalpies of isomers, computed (isolated molecules, 298.15 K)

C4H8F2N2 (±0.008 eV):

| isomer | relative enthalpy (eV) |
| --- | --- |
| NC[C@H]1C[N@@]1C(F)F | 0.152 |
| NC[C@H]1C[N@]1C(F)F | 0.000 |

C9H13FO (±0.009 eV):

| isomer | relative enthalpy (eV) |
| --- | --- |
| O=C1CC[C@H](F)C[C@@H]1C1CC1 | 0.050 |
| O=C1CC[C@H](F)C[C@H]1C1CC1 | 0.000 |

C6H9N (±0.007 eV):

| isomer | relative enthalpy (eV) |
| --- | --- |
| CC/C=C(\C)C#N | 0.066 |
| CC/C=C(/C)C#N | 0.000 |

C10H8O2 (±0.02 eV):

| isomer | relative enthalpy (eV) |
| --- | --- |
| C#Cc1cccc(OCC=O)c1 | 2.331 |
| O=CC=C=COc1ccccc1 | 2.307 |
| C#CCOC(=O)c1ccccc1 | 1.449 |
| C#Cc1ccccc1OC(C)=O | 1.248 |
| C#Cc1cccc(C(=O)OC)c1 | 1.235 |
| C#Cc1ccc(CC(=O)O)cc1 | 0.868 |
| C#Cc1cc(C)cc(C(=O)O)c1 | 0.688 |
| CC#Cc1cccc(C(=O)O)c1 | 0.601 |
| C=Cc1ccc2cc(O)oc2c1 | 0.579 |
| C=Cc1cc2ccc(O)cc2o1 | 0.504 |
| CC(=O)c1cc2ccccc2o1 | 0.000 |

C16H18N4O2S2 (±0.015 eV):

| isomer | relative enthalpy (eV) |
| --- | --- |
| CNCNc1c([C@H](O)c2cccc(S)c2/C=N/O)sc(C#N)c1C | 0.027 |
| CNCNc1c([C@H](O)c2cccc(S)c2/C=N\O)sc(C#N)c1C | 0.000 |

C5H8O3 (±0.008 eV):

| isomer | relative enthalpy (eV) |
| --- | --- |
| O=C/C=C\OCCO | 0.153 |
| O=C/C=C/OCCO | 0.000 |

C13H12O (±0.03 eV):

| isomer | relative enthalpy (eV) |
| --- | --- |
| CC#C/C=C\c1cccc([C@H]2CO2)c1 | 3.651 |
| C#CCc1cccc(/C=C/C(C)=O)c1 | 2.652 |
| CC#C/C=C\c1cccc(C(C)=O)c1 | 2.353 |
| C=CCc1cccc(-c2ccco2)c1 | 1.619 |
| C=Cc1cccc2ccc(OC)cc12 | 1.201 |
| C=Cc1ccc2cccc(CO)c2c1 | 0.887 |
| Cc1cccc(Oc2ccccc2)c1 | 0.778 |
| CC(=O)c1ccc2cccc(C)c2c1 | 0.000 |

C13H11N5S (±0.013 eV):

| isomer | relative enthalpy (eV) |
| --- | --- |
| CCc1ccc2c(/N=C\c3nnns3)cncc2c1 | 0.122 |
| CCc1ccc2c(/N=C/c3nnns3)cncc2c1 | 0.000 |